## Cube of single atoms of Mg and O, Mg9O10, computed

Start (Å):
O (0.01, 0.03, 0.13); Mg (1.86, -0.02, 0.01); O (3.78, 0.05, -0.09); Mg (4.08, 1.70, 0.06); O (3.88, 3.63, 0.06); Mg (2.55, 4.11, 0.01); O (0.72, 4.03, 0.01); Mg (-0.01, 2.78, 0.18); O (-0.04, -0.07, 3.00); Mg (2.72, -0.12, 3.98); O (4.01, 0.63, 4.08); Mg (4.01, 2.71, 4.02); O (3.66, 3.94, 3.95); Mg (1.70, 4.00, 3.93); O (-0.00, 3.79, 4.02); Mg (0.03, 1.91, 4.00); O (4.02, 0.08, 2.04); Mg (4.10, 4.02, 2.06); O (0.05, 3.99, 1.93)

Relaxed: Mg9O10
Energy released: 33.0 eV, ±2%

Relaxed positions (Å):
O -0.55 1.14 0.98
Mg 0.99 0.03 0.86
O 2.76 0.72 0.40
Mg 4.33 1.85 0.87
O 4.05 3.69 0.32
Mg 2.44 4.02 -0.52
O 0.67 3.94 -0.59
Mg -0.16 2.95 0.71
O 1.06 -0.33 2.73
Mg 2.81 0.12 3.16
O 3.19 1.56 4.26
Mg 4.74 2.62 3.99
O 3.69 4.23 3.61
Mg 2.11 3.16 3.90
O 0.12 2.74 3.91
Mg -0.15 1.12 2.88
O 3.75 0.06 1.40
Mg 4.58 4.44 1.99
O 0.70 3.13 2.52

## Spider of single atoms of C and N, C23N16

Start (Å):
C 1.54 -0.01 0.11
C 0.88 1.17 0.03
C -0.33 1.41 0.08
C -1.33 0.47 0.01
C -1.17 -0.54 -0.02
C -0.35 -1.29 -0.01
C 0.93 -1.10 0.02
N 2.51 1.10 0.67
N 3.59 1.62 1.16
N 4.30 1.85 0.15
N 5.26 2.17 -1.03
C 1.05 2.57 0.57
C 1.53 3.74 1.11
C 1.67 4.46 0.08
C 2.12 5.39 -0.97
N -1.06 2.46 0.70
N -1.52 3.54 1.15
N -1.91 4.38 0.14
N -2.11 5.24 -1.03
C -2.56 1.08 0.66
C -3.65 1.57 1.12
C -4.35 1.85 -0.06
C -5.25 2.20 -1.04
N -2.42 -1.01 0.62
N -3.63 -1.50 1.22
N -4.36 -1.94 0.03
N -5.38 -2.18 -0.91
C -1.08 -2.50 0.71
C -1.54 -3.61 1.18
C -1.92 -4.52 0.19
C -2.08 -5.29 -0.89
N 1.12 -2.55 0.76
N 1.58 -3.55 1.08
N 1.84 -4.41 0.00
N 2.20 -5.36 -0.94
C 2.44 -1.09 0.60
C 3.59 -1.38 1.15
C 4.46 -1.75 0.06
C 5.26 -2.15 -0.95

Relaxed: C23N6 and 5 N2
Energy released: 69.1 eV, ±2%

Heated to 2200 K, 1.5 ps at each temperature: C23N4 and 6 N2 (nitrogen)

## Wheel of single atoms of Cl and Na, Na13Cl13

Start (Å):
Na 6.93 2.46 0.01
Cl 5.67 4.69 -0.03
Na 3.69 6.53 -0.08
Cl 1.25 7.19 -0.01
Na -1.31 7.23 -0.07
Cl -3.78 6.45 -0.05
Na -5.56 4.65 0.03
Cl -6.76 2.48 0.04
Na -7.53 0.14 -0.11
Cl -6.83 -2.56 0.03
Na -5.58 -4.75 -0.02
Cl -3.82 -6.57 -0.11
Na -1.22 -7.11 0.02
Cl 1.24 -7.16 -0.06
Na 3.85 -6.50 0.05
Cl 5.55 -4.59 -0.06
Na 6.83 -2.54 -0.05
Cl -4.97 0.06 -0.05
Na -2.62 -0.09 0.05
Cl -0.09 0.02 0.06
Na 2.53 -0.11 -0.01
Cl 5.00 -0.07 0.01
Na 0.01 -4.97 0.09
Cl -0.02 -2.48 -0.03
Na -0.07 2.61 0.01
Cl -0.02 5.02 -0.06

Relaxed: Na13Cl13
Energy released: 1018 kJ/mol, ±2%